**Enthalpies of homolysis, calculated (isolated molecules, 298.15 K, ±0.02 eV)**

**COC(=O)N(N)C1(C(OC)c2nnn[nH]2)CCC1**

bond: radicals formed, enthalpy of homolysis (eV)
- C-C: CO[CH]C1(N(N)C(=O)OC)CCC1 + [c]1nnn[nH]1, 4.858
- N-H: COC(=O)N(N)C1(C(OC)C2=NN=N[N]2)CCC1 + [H], 4.824
- C-H: COC(=O)N(N)C1(C(OC)c2nnn[nH]2)C[CH]C1 + [H], 4.341
- C-H: COC(=O)N(N)C1(C(OC)c2nnn[nH]2)[CH]CC1 + [H], 4.335
- C-H: [CH2]OC(=O)N(N)C1(C(OC)c2nnn[nH]2)CCC1 + [H], 4.302
- C-H: [CH2]OC(c1nnn[nH]1)C1(N(N)C(=O)OC)CCC1 + [H], 4.263
- C-O: C[O] + COC(c1nnn[nH]1)C1(N(N)[C]=O)CCC1, 4.259
- C-H: CO[C](c1nnn[nH]1)C1(N(N)C(=O)OC)CCC1 + [H], 3.818
- N-H: COC(=O)N([NH])C1(C(OC)c2nnn[nH]2)CCC1 + [H], 3.548
- C-O: COC(=O)N(N)C1(C([O])c2nnn[nH]2)CCC1 + [CH3], 3.520
- C-N: CO[C]=O + COC(c1nnn[nH]1)C1([N]N)CCC1, 3.411
- C-C: COC(=O)N(N)[C]1CCC1 + CO[CH]c1nnn[nH]1, 3.240
- C-O: COC(=O)N(N)C1([CH]c2nnn[nH]2)CCC1 + C[O], 3.237
- C-N: COC(=O)[N]N + COC([C]1CCC1)c1nnn[nH]1, 2.965
- N-N: COC(=O)[N]C1(C(OC)c2nnn[nH]2)CCC1 + [NH2], 2.930
- C-O: [CH3] + COC(c1nnn[nH]1)C1(N(N)C([O])=O)CCC1, 2.730

**C=CC(C=O)Cc1ccccc1**

- C-H: C=CC(C=O)Cc1cc[c]cc1 + [H], 4.893
- C-H: C=CC(C=O)Cc1c[c]ccc1 + [H], 4.877
- C-H: C=CC(C=O)Cc1[c]cccc1 + [H], 4.867
- C-H: [CH]=CC(C=O)Cc1ccccc1 + [H], 4.825
- C-H: C=[C]C(C=O)Cc1ccccc1 + [H], 4.688
- C-C: [CH2]C(C=C)C=O + [c]1ccccc1, 4.474
- C-C: [CH]=C + O=C[CH]Cc1ccccc1, 3.898
- C-H: C=CC([CH]c1ccccc1)C=O + [H], 3.877
- C-H: C=CC([C]=O)Cc1ccccc1 + [H], 3.876
- C-H: C=C[C](C=O)Cc1ccccc1 + [H], 3.450
- C-C: C=C[CH]Cc1ccccc1 + [CH]=O, 2.964
- C-C: C=C[CH]C=O + [CH2]c1ccccc1, 2.479

**CSc1ccc2ccc(F)nc2c1**

- C-F: CSc1ccc2cc[c]nc2c1 + [F], 5.467
- C-H: CSc1ccc2c[c]c(F)nc2c1 + [H], 4.996
- C-H: CSc1[c]c2nc(F)ccc2cc1 + [H], 4.977
- C-H: CSc1[c]cc2ccc(F)nc2c1 + [H], 4.938
- C-H: CSc1ccc2[c]cc(F)nc2c1 + [H], 4.913
- C-H: CSc1c[c]c2ccc(F)nc2c1 + [H], 4.901
- C-H: [CH2]Sc1ccc2ccc(F)nc2c1 + [H], 4.109
- C-S: C[S] + Fc1ccc2cc[c]cc2n1, 3.804
- C-S: [CH3] + Fc1ccc2ccc([S])cc2n1, 3.007